## Conformers of O=C(O)[C@@H](O)/C=C/c1ccco1, calculated (isolated molecules, atoms numbered as in the SMILES, hydrogens last, ±0.4 kJ/mol)

conformer: shape | ΔE (kJ/mol)
- 1: O1-C2-O3-H13 -1°; O1-C2-C4-O5 -7°; C2-C4-O5-H15 7°; C2-C4-C6-C7 -117°; C6-C7-C8-C9 180°; hydrogen bond O5-H···O1 2.05 Å | 0.00
- 2: O1-C2-O3-H13 -1°; O1-C2-C4-O5 -5°; C2-C4-O5-H15 5°; C2-C4-C6-C7 -118°; C6-C7-C8-C9 1°; hydrogen bond O5-H···O1 2.06 Å | 6.65
- 3: O1-C2-O3-H13 0°; O1-C2-C4-O5 -26°; C2-C4-O5-H15 37°; C2-C4-C6-C7 -3°; C6-C7-C8-C9 180° | 9.95
- 4: O1-C2-O3-H13 -1°; O1-C2-C4-O5 -8°; C2-C4-O5-H15 6°; C2-C4-C6-C7 110°; C6-C7-C8-C9 -2°; hydrogen bond O5-H···O1 2.05 Å | 10.34
- 5: O1-C2-O3-H13 -177°; O1-C2-C4-O5 169°; C2-C4-O5-H15 158°; C2-C4-C6-C7 119°; C6-C7-C8-C9 179°; hydrogen bond O3-H···O5 1.90 Å | 13.05